Computed isomers (gas phase, 298.15 K):

**C11H18N3OP (±0.011 eV)**

isomer: enthalpy above the lowest of these (eV)
C[C@H](CP(C)C)c1ccnc(N/C=N\O)c1: 0.000
C[C@H](CP(C)C)c1ccnc(N/C=N/O)c1: 0.172

**C11H10N2O (±0.01 eV)**

CCC(=O)/N=C/c1ccc(C#N)cc1: 0.000
CCC(=O)/N=C\c1ccc(C#N)cc1: 0.156

**C15H24N2O2 (±0.013 eV)**

N[C@H]1COC[C@@H]2CCN[C@@]21OC#CC1CCCCC1: 0.000
N[C@H]1COC[C@H]2CCN[C@@]21OC#CC1CCCCC1: 0.157
N[C@H]1COC[C@H]2CCN[C@]21OC#CC1CCCCC1: 0.188
N[C@H]1COC[C@@H]2CCN[C@]21OC#CC1CCCCC1: 0.267

**C5H9BO2 (±0.016 eV)**

C#CCCCB(O)O: 0.000
C[C@H]1[C@H]2[C@@H](B(O)O)[C@@H]12: 0.623
CC(=O)CCBC=O: 2.654
CC(=O)CB[C@H]1CO1: 3.158
B(C[C@H]1CO1)[C@H]1CO1: 4.518

**C8H11N3O3S (±0.03 eV)**

CNc1cnc(S(N)(=O)=O)cc1C(C)=O: 0.000
CC(=O)[C@H]1CC[C@@H]1S(=O)(=O)c1ncn[nH]1: 1.339
O=Cc1cn[nH]c1S(=O)(=O)NC1CCC1: 1.633
CCO[C@](N)(c1cccc(S)n1)[N+](=O)[O-]: 2.520
O=S(=O)(c1ccno1)[C@H]1C[C@H]2NNC[C@H]21: 3.765

**C10H7F3N4 (±0.012 eV)**

FC(F)(F)c1ccncc1/C=N/c1ncc[nH]1: 0.000
FC(F)(F)c1ccncc1/C=N\c1ncc[nH]1: 0.277